## Cross cut from diamond, C33H48, heated, 1.5 ps at each temperature, calculated

{"temperature (K)": "300", "bonds left from before heating": "100%", "pieces": "1", "outcome": "holds its shape"}
{"temperature (K)": "700", "bonds left from before heating": "100%", "pieces": "1", "outcome": "holds its shape"}
{"temperature (K)": "1100", "bonds left from before heating": "100%", "pieces": "1", "outcome": "holds its shape"}
{"temperature (K)": "1600", "bonds left from before heating": "100%", "pieces": "1", "outcome": "holds its shape"}
{"temperature (K)": "2200", "bonds left from before heating": "100%", "pieces": "1", "outcome": "holds its shape"}

* * *

## Wagon cut from gallium nitride, Ga18N18

Root-mean-square spreads of the atoms along three axes (Å): as cut 3.4 × 2.8 × 1.3, relaxed 3.4 × 2.9 × 1.7

Energy released: 25.1 eV, ±2%

As cut (Å):
N -5.63 -3.37 -1.10
N -5.63 -1.13 1.11
N -5.64 1.10 -1.14
Ga -4.56 -4.52 0.00
Ga -4.47 -2.24 -2.29
Ga -4.53 -2.23 2.22
Ga -4.49 0.01 -0.01
Ga -4.45 2.25 -2.26
Ga -4.50 4.54 -0.03
N -3.38 -5.62 -1.11
N -3.37 -3.38 1.14
N -3.35 -1.15 -1.11
N -3.37 1.11 1.15
N -3.39 3.38 -1.14
Ga -2.28 -2.24 -0.03
Ga -2.24 -0.01 2.25
Ga -2.27 2.24 0.00
N -1.11 -1.16 1.11
Ga -0.01 -2.26 2.23
N 1.14 -5.64 -1.13
N 1.13 -3.39 1.15
N 1.12 1.11 1.14
N 1.11 3.37 -1.11
Ga 2.24 -6.72 -0.00
Ga 2.24 -4.49 -2.28
Ga 2.24 -2.24 0.00
Ga 2.24 -0.04 -2.26
Ga 2.30 -0.00 2.28
Ga 2.27 2.23 0.00
N 3.43 -5.63 1.14
N 3.36 -3.39 -1.13
N 3.39 -1.10 1.15
N 3.39 1.08 -1.13
N 3.38 3.38 1.11
Ga 4.52 -4.46 -0.01
Ga 4.49 0.03 0.01

Relaxed (Å):
N -6.50 -4.19 -1.35
N -3.41 -1.12 1.53
N -3.99 0.55 -3.56
Ga -5.93 -4.59 0.34
Ga -5.35 -2.94 -1.79
Ga -4.07 -2.61 2.30
Ga -3.36 -0.21 -2.00
Ga -2.98 1.97 -3.51
Ga -0.96 4.74 -3.13
N -6.85 -5.66 1.62
N -4.29 -3.89 1.00
N -3.87 -1.97 -1.65
N -2.19 0.59 -0.75
N -1.72 3.04 -2.83
Ga -3.19 -2.59 -0.03
Ga -1.79 -0.28 0.88
Ga -1.30 2.13 -1.23
N -1.40 -2.22 0.40
Ga 0.10 -3.12 1.00
N 2.12 -5.73 -1.32
N 0.98 -2.37 2.43
N -0.62 0.55 2.12
N -0.08 2.96 -0.13
Ga 3.88 -5.73 -1.51
Ga 1.87 -4.39 -0.12
Ga 2.75 -2.04 1.84
Ga 1.78 3.06 0.01
Ga 0.80 -0.52 2.55
Ga 0.08 2.16 1.60
N 5.56 -5.11 -1.18
N 3.40 -3.31 0.71
N 2.71 -0.25 2.33
N 3.47 2.26 -0.09
N 1.81 2.79 1.96
Ga 4.89 -3.91 -0.06
Ga 2.98 1.37 1.54